## Computed geometry (isolated molecules, Å, at the energy minimum)

28
C12H13NO2
C -1.22 0.32 1.43
H -0.25 0.55 -1.95
C -3.79 -0.50 2.16
C 0.69 2.39 -1.75
C -1.70 -0.96 1.15
C 0.88 -0.23 0.34
C 0.52 1.13 -2.47
H 0.43 1.67 1.21
H -1.27 -2.87 0.28
H 2.41 1.22 0.12
H -4.72 -1.03 2.32
C 2.27 0.16 -0.09
H -3.97 0.39 1.54
H 1.01 -2.23 -0.44
H 3.07 -0.55 1.53
H 0.13 1.36 -3.46
O 3.27 -0.61 0.59
C 0.39 -1.52 0.08
H 2.13 0.10 -3.59
C 0.07 0.67 1.02
O -2.93 -1.41 1.49
H -3.36 -0.19 3.12
N 0.85 3.37 -1.16
H 3.45 -0.63 -1.76
C -0.88 -1.88 0.48
H -1.83 1.04 1.94
C 1.80 0.34 -2.58
C 2.54 -0.08 -1.56
SMILES: COc1ccc([C@@H](O)/C=C\CC#N)cc1